Bond lengths and angles, calculated (isolated molecules, atoms numbered as in the SMILES, hydrogens last)

**N#C[C@H]1CO[C@H]2[C@@H](CSc3ccccc3)CCN[C@H]2C1**

bond: length (Å)
N1#C2: 1.157
C2-C3: 1.461
C3-C4: 1.527
C4-O5: 1.414
O5-C6: 1.423
C6-C7: 1.521
C7-C8: 1.525
C8-S9: 1.815
S9-C10: 1.772
C10:C11: 1.396
C11:C12: 1.391
C12:C13: 1.391
C13:C14: 1.392
C14:C15: 1.389
C7-C16: 1.528
C16-C17: 1.521
C17-N18: 1.461
N18-C19: 1.457
C19-C20: 1.536
C20-C3: 1.538
C19-C6: 1.524
C15:C10: 1.395
C3-H21: 1.093
C4-H22: 1.089
C4-H23: 1.093
C6-H24: 1.096
C7-H25: 1.095
C8-H26: 1.091
C8-H27: 1.088
C11-H28: 1.082
C12-H29: 1.081
C13-H30: 1.081
C14-H31: 1.081
C15-H32: 1.081
C16-H33: 1.091
C16-H34: 1.092
C17-H35: 1.102
C17-H36: 1.089
N18-H37: 1.012
C19-H38: 1.102
C20-H39: 1.089
C20-H40: 1.091

angle: value (degrees)
N1-C2-C3: 178.7
C2-C3-C4: 110.4
C2-C3-C20: 111.3
C4-C3-C20: 109.4
C3-C4-O5: 110.6
C4-O5-C6: 116.3
O5-C6-C7: 106.4
O5-C6-C19: 112.1
C7-C6-C19: 111.6
C6-C7-C8: 111.9
C6-C7-C16: 109.3
C8-C7-C16: 111.1
C7-C8-S9: 115.3
C8-S9-C10: 103.6

**C=CC/N=C\CCO**

bond: length (Å)
C1=C2: 1.333
C2-C3: 1.501
C3-N4: 1.450
N4=C5: 1.272
C5-C6: 1.506
C6-C7: 1.529
C7-O8: 1.413
C1-H9: 1.081
C1-H10: 1.080
C2-H11: 1.084
C3-H12: 1.093
C3-H13: 1.094
C5-H14: 1.090
C6-H15: 1.088
C6-H16: 1.092
C7-H17: 1.088
C7-H18: 1.095
O8-H19: 0.963

angle: value (degrees)
C1-C2-C3: 125.3
C2-C3-N4: 111.2
C3-N4-C5: 120.5
N4-C5-C6: 130.2
C5-C6-C7: 111.2
C6-C7-O8: 112.7